# Computed bonds broken and formed (isolated molecules, 298.15 K, bond dissociation enthalpies in kJ/mol, machine-learned potential, ±2 kJ/mol)

C=CCC(O)CC(=O)CF + hydrogen ([H][H]) → water (O) + C=CCCCC(=O)CF: ΔH -69 kJ/mol
  broken: O-C in C=CCC(O)CC(=O)CF 408, H-H in hydrogen ([H][H]) 435
  formed: O-H in water (O) 496, C-H in C=CCCCC(=O)CF 416